Computed enthalpies of isomers (isolated molecules, 298.15 K)

**C9H9N3O (±0.02 eV)**

isomer: enthalpy above the lowest of these (eV)
CNC(=O)Nc1ccc(C#N)cc1: 0.000
N#C[C@H](Cc1ccncc1)C(N)=O: 0.215
N#CCNC(=O)Nc1ccccc1: 0.216
N#CNC(=O)NCc1ccccc1: 0.295
N#CCC(=O)NCc1ccncc1: 0.486
N#CCN(C=O)Cc1ccncc1: 0.989
[N-]=[N+]=NC(=O)CCc1ccccc1: 1.764
N#Cc1ccc(C[C@H](N)N=O)cc1: 2.750
CN(Cc1ccc(C#N)cc1)N=O: 2.808
N#C[C@H](Cc1ccc(N)cc1)N=O: 2.956
N#Cc1ccc([C@H](CN)N=O)cc1: 3.000
N#CCC[C@H](N=O)c1ccncc1: 3.108

**C6H9Cl (±0.007 eV)**

ClC/C=C/C1CC1: 0.000
ClC/C=C\C1CC1: 0.055

**C9H5F3N2O (±0.03 eV)**

O=Cc1ccc2nc(C(F)(F)F)[nH]c2c1: 0.000
FC(F)(F)Oc1nccc2ccncc12: 0.090
FC(F)(F)Oc1ccc2cncnc2c1: 0.125
FC(F)(F)Oc1cccc2nnccc12: 1.167

**C9H19F2N4PS2Si (±0.013 eV)**

CNC[Si@](C)(c1nnc(NP(C)C)s1)[C@@H](S)C(F)F: 0.000
CNC[Si@](C)(c1nnc(NP(C)C)s1)[C@H](S)C(F)F: 0.052

**C6H12F3N (±0.02 eV)**

CC(C)CNCC(F)(F)F: 0.000
CN(C)CCCC(F)(F)F: 0.198

**C8H16N4O5 (±0.012 eV)**

NN[C@]1(C(=O)O[C@@H](O)[N+](=O)[O-])CCC[C@@H](N)C1: 0.000
NN[C@]1(C(=O)O[C@@H](O)[N+](=O)[O-])CCC[C@H](N)C1: 0.015
NN[C@]1(C(=O)O[C@H](O)[N+](=O)[O-])CCC[C@@H](N)C1: 0.021
NN[C@]1(C(=O)O[C@H](O)[N+](=O)[O-])CCC[C@H](N)C1: 0.036

**C13H22BClN2O6 (±0.014 eV)**

CC(=O)[C@]1([C@H](O)C2CNC2)C[C@@]2(N)COC[C@@](Cl)(B(O)O)[C@H]2O1: 0.000
CC(=O)[C@]1([C@H](O)C2CNC2)C[C@@]2(N)COC[C@](Cl)(B(O)O)[C@@H]2O1: 0.008
CC(=O)[C@]1([C@H](O)C2CNC2)C[C@]2(N)COC[C@](Cl)(B(O)O)[C@H]2O1: 0.222
CC(=O)[C@]1([C@H](O)C2CNC2)C[C@]2(N)COC[C@@](Cl)(B(O)O)[C@H]2O1: 0.223

**C10H18OS (±0.02 eV)**

CCO[C@H]1CC[C@@H]2CSC[C@H]2C1: 0.000
OC[C@H]1CC[C@H]2CCSCC[C@@H]21: 0.065
C1CC[C@H]2CSCCC[C@H]2OC1: 0.389
C1CCC[C@H]2SCOC[C@@H]2CC1: 0.537
OCC[C@H]1CCCS[C@@H]2CC[C@H]12: 0.888